**Bonds broken and formed (computed, gas phase, 298.15 K, bond dissociation enthalpies in kcal/mol, ±0.6 kcal/mol)**

C=Cc1cncc(Br)c1 + CCl (chloromethane) -> Cc1cncc(Br)c1 + C=CCl (vinyl chloride); broken C-C in C=Cc1cncc(Br)c1 116.4, C-Cl in CCl (chloromethane) 83.6; formed C-C in Cc1cncc(Br)c1 104.1, C-Cl in C=CCl (vinyl chloride) 94.6; ΔH 200.0 - 198.7 = 1.3 kcal/mol

COC(C)C=O + OO (hydrogen peroxide) -> COC(C=O)CO + O (water); broken C-H in COC(C)C=O 102.2, O-O in OO (hydrogen peroxide) 50.1; formed C-O in COC(C=O)CO 94.9, H-O in O (water) 118.6; ΔH 152.3 - 213.5 = -61.2 kcal/mol

CCC(C)CCCc1ccccc1 + BrBr (bromine) -> CCC(Br)CCCc1ccccc1 + CBr (bromomethane); broken C-C in CCC(C)CCCc1ccccc1 87.5, Br-Br in BrBr (bromine) 46.0; formed C-Br in CCC(Br)CCCc1ccccc1 72.3, C-Br in CBr (bromomethane) 70.2; ΔH 133.5 - 142.5 = -9.0 kcal/mol

NCC1C=C1c1ccc(Cl)cc1 + Cl (hydrogen chloride) -> NCC1C=C1c1ccc(Cl)cc1Cl + [H][H] (hydrogen); broken C-H in NCC1C=C1c1ccc(Cl)cc1 113.5, Cl-H in Cl (hydrogen chloride) 103.0; formed C-Cl in NCC1C=C1c1ccc(Cl)cc1Cl 97.4, H-H in [H][H] (hydrogen) 104.1; ΔH 216.5 - 201.5 = 15.0 kcal/mol

ClCCc1cccc(C2CC2)c1 + OO (hydrogen peroxide) -> OCCl + OCc1cccc(C2CC2)c1; broken C-C in ClCCc1cccc(C2CC2)c1 76.3, O-O in OO (hydrogen peroxide) 50.1; formed C-O in OCCl 94.6, C-O in OCc1cccc(C2CC2)c1 81.4; ΔH 126.4 - 176.0 = -49.6 kcal/mol